Conformers, calculated (isolated molecules, atoms numbered as in the SMILES, hydrogens last, machine-learned potential, ±0.1 kcal/mol)

**C#CC/C=C/[C@@H]1C[C@H]1C1CCC1**

conformer: shape | energy above the lowest (kcal/mol)
1: C2-C3-C4-C5 1°; C4-C5-C6-C7 -20°; C7-C8-C9-C10 -93° | 0.00
2: C2-C3-C4-C5 0°; C4-C5-C6-C7 93°; C7-C8-C9-C10 -90° | 0.23
3: C2-C3-C4-C5 122°; C4-C5-C6-C7 93°; C7-C8-C9-C10 164° | 0.53
4: C2-C3-C4-C5 120°; C4-C5-C6-C7 -148°; C7-C8-C9-C10 21° | 0.72
5: C2-C3-C4-C5 1°; C4-C5-C6-C7 32°; C7-C8-C9-C10 166° | 1.43

**C#CC/C=C/[C@@H]1C[C@@H]1CC#C**

1: C2-C3-C4-C5 0°; C4-C5-C6-C7 -23°; C7-C8-C9-C10 -155° | 0.00
2: C2-C3-C4-C5 -121°; C4-C5-C6-C7 -22°; C7-C8-C9-C10 -154° | 0.02
3: C2-C3-C4-C5 122°; C4-C5-C6-C7 -151°; C7-C8-C9-C10 88° | 0.46
4: C2-C3-C4-C5 124°; C4-C5-C6-C7 -22°; C7-C8-C9-C10 84° | 0.76
5: C2-C3-C4-C5 2°; C4-C5-C6-C7 145°; C7-C8-C9-C10 -158° | 1.11

**C#CC/C=C\[C@@H]1C[C@@H]1CC#C**

1: C2-C3-C4-C5 -149°; C4-C5-C6-C7 166°; C7-C8-C9-C10 -152° | 0.00
2: C2-C3-C4-C5 117°; C4-C5-C6-C7 165°; C7-C8-C9-C10 -156° | 0.09
3: C2-C3-C4-C5 109°; C4-C5-C6-C7 -48°; C7-C8-C9-C10 -155° | 0.15
4: C2-C3-C4-C5 -127°; C4-C5-C6-C7 -56°; C7-C8-C9-C10 -155° | 0.84

**C#CC/C=C\[C@@H]1C[C@@H]1CC#N**

1: C2-C3-C4-C5 121°; C4-C5-C6-C7 165°; C7-C8-C9-C10 -150° | 0.00
2: C2-C3-C4-C5 105°; C4-C5-C6-C7 -42°; C7-C8-C9-C10 -153° | 0.35
3: C2-C3-C4-C5 -119°; C4-C5-C6-C7 147°; C7-C8-C9-C10 84° | 0.51
4: C2-C3-C4-C5 -115°; C4-C5-C6-C7 153°; C7-C8-C9-C10 -15° | 0.83